Calculated tautomers (gas phase, 298.15 K, machine-learned potential, ±0.4 kcal/mol):

{"tautomer_a": "C=C(O)C[SiH2]CC(C)C", "tautomer_b": "CC(=O)C[SiH2]CC(C)C", "delta_h_a_to_b_kcal_per_mol": -13.9, "delta_g_a_to_b_kcal_per_mol": -14.1}
{"tautomer_a": "CC(O)=C[SiH2]CC(C)C", "tautomer_b": "CC(=O)C[SiH2]CC(C)C", "delta_h_a_to_b_kcal_per_mol": -9.9, "delta_g_a_to_b_kcal_per_mol": -10.3}
{"tautomer_a": "CC(O)=C[SiH2]CCO", "tautomer_b": "CC(=O)C[SiH2]CCO", "delta_h_a_to_b_kcal_per_mol": -10.3, "delta_g_a_to_b_kcal_per_mol": -10.3}
{"tautomer_a": "C=C(O)C[SiH2]CCO", "tautomer_b": "CC(=O)C[SiH2]CCO", "delta_h_a_to_b_kcal_per_mol": -15.7, "delta_g_a_to_b_kcal_per_mol": -15.8}
{"tautomer_a": "CC(O)=C[SiH2]F", "tautomer_b": "CC(=O)C[SiH2]F", "delta_h_a_to_b_kcal_per_mol": -7.9, "delta_g_a_to_b_kcal_per_mol": -8.6}
{"tautomer_a": "C=C(O)C[SiH2]F", "tautomer_b": "CC(=O)C[SiH2]F", "delta_h_a_to_b_kcal_per_mol": -12.5, "delta_g_a_to_b_kcal_per_mol": -12.9}
{"tautomer_a": "C=C(O)N[SiH2]C=C(C)O", "tautomer_b": "CC(=O)C[SiH2]NC(C)=O", "delta_h_a_to_b_kcal_per_mol": -32.4, "delta_g_a_to_b_kcal_per_mol": -33.0}
{"tautomer_a": "CC(=O)C[SiH2]N=C(C)O", "tautomer_b": "CC(=O)C[SiH2]NC(C)=O", "delta_h_a_to_b_kcal_per_mol": -10.8, "delta_g_a_to_b_kcal_per_mol": -11.0}
{"tautomer_a": "C=C(O)N[SiH2]CC(C)=O", "tautomer_b": "CC(=O)C[SiH2]NC(C)=O", "delta_h_a_to_b_kcal_per_mol": -23.2, "delta_g_a_to_b_kcal_per_mol": -24.3}
{"tautomer_a": "CC(O)=NC[SiH2]CCO", "tautomer_b": "CC(=O)NC[SiH2]CCO", "delta_h_a_to_b_kcal_per_mol": -11.6, "delta_g_a_to_b_kcal_per_mol": -12.5}
{"tautomer_a": "C=C(O)NC[SiH2]CCO", "tautomer_b": "CC(=O)NC[SiH2]CCO", "delta_h_a_to_b_kcal_per_mol": -23.8, "delta_g_a_to_b_kcal_per_mol": -25.0}
{"tautomer_a": "CC(O)=NC[SiH2]S", "tautomer_b": "CC(=O)NC[SiH2]S", "delta_h_a_to_b_kcal_per_mol": -13.1, "delta_g_a_to_b_kcal_per_mol": -12.8}
{"tautomer_a": "C=C(O)NC[SiH2]S", "tautomer_b": "CC(=O)NC[SiH2]S", "delta_h_a_to_b_kcal_per_mol": -25.2, "delta_g_a_to_b_kcal_per_mol": -25.5}
{"tautomer_a": "CC(O)=N[SiH2]Cc1ccccc1", "tautomer_b": "CC(=O)N[SiH2]Cc1ccccc1", "delta_h_a_to_b_kcal_per_mol": -12.6, "delta_g_a_to_b_kcal_per_mol": -13.3}
{"tautomer_a": "C=C(O)N[SiH2]Cc1ccccc1", "tautomer_b": "CC(=O)N[SiH2]Cc1ccccc1", "delta_h_a_to_b_kcal_per_mol": -24.7, "delta_g_a_to_b_kcal_per_mol": -25.2}
{"tautomer_a": "C=C(O)[SiH2]COC(F)(F)F", "tautomer_b": "CC(=O)[SiH2]COC(F)(F)F", "delta_h_a_to_b_kcal_per_mol": -5.7, "delta_g_a_to_b_kcal_per_mol": -6.3}